Computed molecules in contact (isolated molecules, best geometry found, against the relaxed molecules far apart, ±0.1 kcal/mol)

pair	energy gained on contact (kcal/mol)
S (hydrogen sulfide) with O=S=O (sulfur dioxide)	2.8
COC(C)=N with c1cnc[nH]1	9.1

6
S and O=S=O, energy gained on contact 2.8 kcal/mol
S -0.5651 0.5284 -1.7044
H -0.1234 -0.7339 -1.7020
H -1.6053 0.2216 -0.9229
O -0.2941 0.3831 1.9968
S 0.9837 0.4184 1.3517
O 1.6042 -0.8176 0.9808

21
COC(C)=N and c1cnc[nH]1, energy gained on contact 9.1 kcal/mol
C 0.3492 -0.1135 -1.8868
O 0.6619 -1.5043 -1.7886
C 0.6307 -2.0320 -0.5622
C 0.9748 -3.4872 -0.5997
N 0.3382 -1.3297 0.4605
H 0.4218 0.1263 -2.9412
H 1.0577 0.4781 -1.3115
H -0.6567 0.0784 -1.5205
H 0.2569 -4.0156 -1.2237
H 1.9589 -3.6174 -1.0451
H 0.9694 -3.9132 0.3988
H 0.3687 -1.9072 1.2927
C -1.7213 1.9778 1.0336
C -1.5956 3.3134 1.3049
N -0.2739 3.6434 1.4942
C 0.3793 2.5133 1.3371
N -0.4459 1.4741 1.0595
H -2.5765 1.3582 0.8361
H -2.3745 4.0516 1.3764
H 1.4460 2.3933 1.4168
H -0.1694 0.5123 0.8687